## Electron affinities of radicals (calculated, isolated molecules, 298.15 K, from a machine-learned potential, ±2 kJ/mol)

| radical | anion | electron affinity (kJ/mol) |
| --- | --- | --- |
| C=C[CH]C(=O)C(=O)CBr | C=C[CH-]C(=O)C(=O)CBr | 249.5 |
| C=CCC(=O)C(=O)[CH]Br | C=CCC(=O)C(=O)[CH-]Br | 262.9 |
| C=C[CH]C(=O)C(=O)CC(F)F | C=C[CH-]C(=O)C(=O)CC(F)F | 252.5 |
| C=CCC(=O)C(=O)[CH]C(F)F | C=CCC(=O)C(=O)[CH-]C(F)F | 301.0 |
| C=C[CH]C(=O)C(=O)CC1CCC1 | C=C[CH-]C(=O)C(=O)CC1CCC1 | 221.2 |
| C=CCC(=O)C(=O)[CH]C1CCC1 | C=CCC(=O)C(=O)[CH-]C1CCC1 | 227.1 |
| C=C[CH]C(=O)C(=O)Cc1cccs1 | C=C[CH-]C(=O)C(=O)Cc1cccs1 | 243.6 |
| C=CCC(=O)C(=O)[CH]c1cccs1 | C=CCC(=O)C(=O)[CH-]c1cccs1 | 244.5 |
| C=CC[CH]C(=O)C(=O)CC | C=CC[CH-]C(=O)C(=O)CC | 223.8 |
| C=CC[CH]C(=O)C(=O)CCl | C=CC[CH-]C(=O)C(=O)CCl | 257.1 |
| C=CCCC(=O)C(=O)[CH]Cl | C=CCCC(=O)C(=O)[CH-]Cl | 251.2 |